Conformers, computed (isolated molecules, atoms numbered as in the SMILES, hydrogens last, machine-learned potential, ±0.4 kJ/mol)

**F[C@H](Cc1ccncc1)C1CC1**

conformer: shape, ΔE (kJ/mol)
- 1: F1-C2-C3-C4 172°; C2-C3-C4-C5 -80°; F1-C2-C10-C11 -149°, 0.00
- 2: F1-C2-C3-C4 -68°; C2-C3-C4-C5 -103°; F1-C2-C10-C11 -151°, 0.52
- 3: F1-C2-C3-C4 66°; C2-C3-C4-C5 -74°; F1-C2-C10-C11 -77°, 1.51
- 4: F1-C2-C3-C4 174°; C2-C3-C4-C5 -79°; F1-C2-C10-C11 39°, 2.12
- 5: F1-C2-C3-C4 -66°; C2-C3-C4-C5 -100°; F1-C2-C10-C11 -38°, 3.51

**C[C@H]1CC[C@](C(=O)OCO)(C(/C=N/O)=N\c2cnccn2)S1**

- 1: C4-C5-C6-O7 -166°; C5-C6-O8-C9 176°; C6-O8-C9-O10 68°; O8-C9-O10-H33 -73°; C4-C5-C11-C12 74°; hydrogen bond O10-H···O7 2.21 Å, 0.00
- 2: C4-C5-C6-O7 18°; C5-C6-O8-C9 177°; C6-O8-C9-O10 69°; O8-C9-O10-H33 -72°; C4-C5-C11-C12 -136°; hydrogen bond O10-H···O7 2.21 Å, 11.12
- 3: C4-C5-C6-O7 98°; C5-C6-O8-C9 176°; C6-O8-C9-O10 -67°; O8-C9-O10-H33 75°; C4-C5-C11-C12 -26°; hydrogen bond O10-H···O7 2.21 Å, 12.77
- 4: C4-C5-C6-O7 25°; C5-C6-O8-C9 -172°; C6-O8-C9-O10 -67°; O8-C9-O10-H33 71°; C4-C5-C11-C12 -130°; hydrogen bond O10-H···O7 2.19 Å, 13.07
- 5: C4-C5-C6-O7 -89°; C5-C6-O8-C9 -176°; C6-O8-C9-O10 68°; O8-C9-O10-H33 -74°; C4-C5-C11-C12 -25°; hydrogen bond O10-H···O7 2.20 Å, 13.35

**C[C@H]1CC[C@](C(=O)OCO)(C(/C=N\O)=N/c2cnccn2)S1**

- 1: C4-C5-C6-O7 -140°; C5-C6-O8-C9 179°; C6-O8-C9-O10 -68°; O8-C9-O10-H33 75°; C4-C5-C11-C12 -164°; hydrogen bond O10-H···O7 2.23 Å, 0.00
- 2: C4-C5-C6-O7 12°; C5-C6-O8-C9 -177°; C6-O8-C9-O10 -68°; O8-C9-O10-H33 75°; C4-C5-C11-C12 70°; hydrogen bond O10-H···O7 2.22 Å, 0.27
- 3: C4-C5-C6-O7 140°; C5-C6-O8-C9 -173°; C6-O8-C9-O10 -69°; O8-C9-O10-H33 74°; C4-C5-C11-C12 -178°; hydrogen bond O10-H···O7 2.21 Å, 1.61

**C[C@H]1CC[C@](C(=O)OCO)(C(/C=N\O)=N\c2cnccn2)S1**

- 1: C4-C5-C6-O7 -86°; C5-C6-O8-C9 -180°; C6-O8-C9-O10 69°; O8-C9-O10-H33 -74°; C4-C5-C11-C12 22°; hydrogen bond O10-H···O7 2.20 Å; hydrogen bond O14-H···N15 1.70 Å, 0.00
- 2: C4-C5-C6-O7 -165°; C5-C6-O8-C9 178°; C6-O8-C9-O10 67°; O8-C9-O10-H33 -75°; C4-C5-C11-C12 100°; hydrogen bond O10-H···O7 2.20 Å, 1.82
- 3: C4-C5-C6-O7 17°; C5-C6-O8-C9 -172°; C6-O8-C9-O10 -69°; O8-C9-O10-H33 70°; C4-C5-C11-C12 -129°; hydrogen bond O10-H···O7 2.20 Å, 7.06
- 4: C4-C5-C6-O7 23°; C5-C6-O8-C9 178°; C6-O8-C9-O10 69°; O8-C9-O10-H33 -71°; C4-C5-C11-C12 -129°; hydrogen bond O10-H···O7 2.20 Å, 17.73
- 5: C4-C5-C6-O7 84°; C5-C6-O8-C9 -175°; C6-O8-C9-O10 171°; O8-C9-O10-H33 -70°; C4-C5-C11-C12 20°, 19.36

**C[C@H]1CC[C@@](C(=O)OCO)(C(/C=N/O)=N/c2cnccn2)S1**

- 1: C4-C5-C6-O7 164°; C5-C6-O8-C9 -177°; C6-O8-C9-O10 -68°; O8-C9-O10-H33 73°; C4-C5-C11-C12 -75°; hydrogen bond O10-H···O7 2.19 Å, 0.00
- 2: C4-C5-C6-O7 -13°; C5-C6-O8-C9 -179°; C6-O8-C9-O10 -68°; O8-C9-O10-H33 74°; C4-C5-C11-C12 148°; hydrogen bond O10-H···O7 2.24 Å, 6.02
- 3: C4-C5-C6-O7 -123°; C5-C6-O8-C9 177°; C6-O8-C9-O10 68°; O8-C9-O10-H33 -75°; C4-C5-C11-C12 -179°; hydrogen bond O10-H···O7 2.23 Å, 9.02
- 4: C4-C5-C6-O7 -15°; C5-C6-O8-C9 174°; C6-O8-C9-O10 -179°; O8-C9-O10-H33 68°; C4-C5-C11-C12 -72°, 11.38
- 5: C4-C5-C6-O7 -16°; C5-C6-O8-C9 179°; C6-O8-C9-O10 176°; O8-C9-O10-H33 -70°; C4-C5-C11-C12 -81°, 13.18

**C=C(C)C(=C=O)CC#CC**

- 1: C1-C2-C4-C5 179°; C2-C4-C7-C8 71°, 0.00
- 2: C1-C2-C4-C5 -179°; C2-C4-C7-C8 -70°, 0.00
- 3: C1-C2-C4-C5 179°; C2-C4-C7-C8 71°, 0.00
- 4: C1-C2-C4-C5 -30°; C2-C4-C7-C8 -61°, 10.05
- 5: C1-C2-C4-C5 33°; C2-C4-C7-C8 -78°, 12.92